Geometry, calculated (isolated molecules, Å, at the energy minimum):

30
C11H12N2O4S
C 0.861 -0.399 1.652
H 0.032 1.682 -4.960
H 1.000 -3.300 2.418
O -2.112 1.572 1.985
H 1.329 2.372 -3.036
N -0.846 0.067 3.169
C 0.098 0.865 1.176
H 2.462 -2.910 1.457
S 0.546 -1.840 0.609
C -0.583 1.392 -3.050
O -0.864 -2.096 0.685
H 1.941 -0.272 1.684
C -1.548 0.768 -2.257
H -1.448 0.942 -4.826
O 0.761 -1.416 3.876
C -1.349 0.604 -0.895
H 0.707 1.710 1.512
C 0.579 1.869 -2.441
H -2.107 0.105 -0.309
H -2.461 0.408 -2.713
H -1.457 -0.012 3.965
C 0.301 -0.674 3.043
H 1.677 2.080 -0.624
O 1.186 -1.625 -0.652
H 1.233 -4.017 0.790
C -0.182 1.063 -0.288
N -0.807 1.596 -4.411
C 1.403 -3.149 1.424
C 0.768 1.706 -1.078
C -1.121 0.906 2.093
SMILES: CS(=O)(=O)[C@@H]1C(=O)NC(=O)[C@@H]1c1ccc(N)cc1